# Computed reaction enthalpies from bond strengths (gas phase, 298.15 K, bond dissociation enthalpies in kJ/mol, from a machine-learned potential, ±2 kJ/mol)

FC(F)(F)c1ccnc(Br)n1 + methane, C -> Cc1cc(C(F)(F)F)nc(Br)n1 + hydrogen, [H][H]: ΔH 26.5 kJ/mol
  broken: C-H in FC(F)(F)c1ccnc(Br)n1 452.7, C-H in methane, C 438.0
  formed: C-C in Cc1cc(C(F)(F)F)nc(Br)n1 428.8, H-H in hydrogen, [H][H] 435.4

FC(F)(F)c1ccncn1 + chloromethane, CCl -> CC(F)(F)F + Clc1ccncn1: ΔH -38.6 kJ/mol
  broken: C-C in FC(F)(F)c1ccncn1 427.3, C-Cl in chloromethane, CCl 349.7
  formed: C-C in CC(F)(F)F 430.4, C-Cl in Clc1ccncn1 385.2

FC(F)(F)c1ncccn1 + hydrogen bromide, Br -> FC(F)(F)c1nccc(Br)n1 + hydrogen, [H][H]: ΔH 58.9 kJ/mol
  broken: C-H in FC(F)(F)c1ncccn1 450.9, Br-H in hydrogen bromide, Br 364.7
  formed: C-Br in FC(F)(F)c1nccc(Br)n1 321.3, H-H in hydrogen, [H][H] 435.4